# Enthalpies of homolysis (computed, gas phase, 298.15 K, ±0.02 eV)

## C=CCC

bond	radicals formed	enthalpy of homolysis (eV)
C-C	[CH]=C + [CH2]C	4.325
C-C	[CH2]C=C + [CH3]	3.250
C-H	[CH]=CCC + [H]	4.831
C-H	C=[C]CC + [H]	4.664
C-H	C=C[CH]C + [H]	3.660
C-H	[CH2]CC=C + [H]	4.405

## C=CC(C#N)N=C=O

bond	radicals formed	enthalpy of homolysis (eV)
C-C	[CH]=C + N#C[CH]N=C=O	3.728
C-C	C=C[CH]N=C=O + [C]#N	4.094
C-N	C=C[CH]C#N + [N]=C=O	2.885
C-H	[CH]=CC(C#N)N=C=O + [H]	4.875
C-H	C=[C]C(C#N)N=C=O + [H]	4.829
C-H	C=C[C](C#N)N=C=O + [H]	3.199

## CC=COC(F)(F)F

bond	radicals formed	enthalpy of homolysis (eV)
C-C	[CH3] + [CH]=COC(F)(F)F	4.571
C-O	[CH]=CC + [O]C(F)(F)F	4.777
C-O	CC=C[O] + F[C](F)F	3.371
C-F	CC=CO[C](F)F + [F]	5.546
C-H	[CH2]C=COC(F)(F)F + [H]	3.778
C-H	C[C]=COC(F)(F)F + [H]	4.838
C-H	CC=[C]OC(F)(F)F + [H]	4.887

## OC(Cl)C(F)F

bond	radicals formed	enthalpy of homolysis (eV)
C-O	[OH] + FC(F)[CH]Cl	4.165
C-Cl	O[CH]C(F)F + [Cl]	3.550
C-C	O[CH]Cl + F[CH]F	3.871
C-F	OC(Cl)[CH]F + [F]	5.164
O-H	[O]C(Cl)C(F)F + [H]	4.732
C-H	O[C](Cl)C(F)F + [H]	4.227
C-H	OC(Cl)[C](F)F + [H]	4.427

## O=C1CCC(S)N1

bond	radicals formed	enthalpy of homolysis (eV)
C-S	O=C1CC[CH]N1 + [SH]	2.984
C-H	O=C1[CH]CC(S)N1 + [H]	4.135
C-H	O=C1C[CH]C(S)N1 + [H]	4.211
C-H	O=C1CC[C](S)N1 + [H]	3.899
S-H	O=C1CCC([S])N1 + [H]	3.823
N-H	O=C1CCC(S)[N]1 + [H]	4.656

## ON=C(Cl)CC(F)F

bond	radicals formed	enthalpy of homolysis (eV)
N-O	[OH] + [N]=C(Cl)CC(F)F	2.779
C-Cl	ON=[C]CC(F)F + [Cl]	3.914
C-C	ON=[C]Cl + [CH2]C(F)F	4.384
C-C	[CH2]C(Cl)=NO + F[CH]F	3.574
C-F	ON=C(Cl)C[CH]F + [F]	5.251
O-H	[O]N=C(Cl)CC(F)F + [H]	3.795
C-H	ON=C(Cl)[CH]C(F)F + [H]	3.951
C-H	ON=C(Cl)C[C](F)F + [H]	4.427

## CC(CC=O)C(=O)O

bond	radicals formed	enthalpy of homolysis (eV)
C-C	[CH3] + O=CC[CH]C(=O)O	3.653
C-C	C[CH]C(=O)O + [CH2]C=O	3.291
C-C	[CH2]C(C)C(=O)O + [CH]=O	3.680
C-C	C[CH]CC=O + O=[C]O	3.981
C-O	CC([C]=O)CC=O + [OH]	4.768
C-H	[CH2]C(CC=O)C(=O)O + [H]	4.433
C-H	C[C](CC=O)C(=O)O + [H]	3.985
C-H	CC([CH]C=O)C(=O)O + [H]	3.995
C-H	CC(C[C]=O)C(=O)O + [H]	3.907
O-H	CC(CC=O)C([O])=O + [H]	4.773

## ON=Cc1ccon1

bond	radicals formed	enthalpy of homolysis (eV)
N-O	[OH] + [N]=Cc1ccon1	2.768
C-C	[CH]=NO + [c]1ccon1	5.057
O-H	[O]N=Cc1ccon1 + [H]	3.647
C-H	ON=[C]c1ccon1 + [H]	4.672
C-H	ON=Cc1[c]con1 + [H]	5.311
C-H	ON=Cc1c[c]on1 + [H]	5.165